## Geometry, computed (isolated molecules, Å, at the energy minimum)

25
C9H12O2S2
O -0.660 0.678 3.507
H -0.119 -2.216 -1.757
H -2.526 -1.174 2.362
C 0.456 0.669 1.157
S -0.418 -0.217 2.413
C -1.961 -0.590 1.639
H -1.859 1.058 -4.017
H 3.155 0.161 -0.258
C -1.312 0.509 -3.269
C 1.932 0.991 1.463
H 2.358 0.235 2.120
S -0.488 1.347 -2.023
C -1.160 -0.841 -3.153
H 1.113 -1.154 0.207
C 0.920 -0.122 -0.092
H -0.126 1.556 0.905
C 2.237 0.692 -0.021
C -0.362 -1.200 -2.031
H 2.148 1.982 1.847
C 0.080 -0.120 -1.317
H -2.477 0.339 1.411
H -1.777 -1.169 0.737
H 2.169 1.592 -0.631
H -1.597 -1.549 -3.840
O 0.273 -1.455 2.643

Structure: CS(=O)(=O)[C@H]1CC[C@@H]1c1cccs1